Relaxed molecules: computed positions (bohr); atoms in no particular order

14
C4H4BrF3O2
H 1.268 2.608 0.879
O 3.073 -5.597 -0.288
H 1.219 -1.682 2.900
C 2.062 -1.412 1.033
F -5.631 1.764 -0.200
C -3.270 2.515 -0.002
H -0.011 -3.886 -1.696
H 4.081 -1.110 1.271
F -2.952 3.599 2.255
F -2.817 4.275 -1.731
C 0.854 0.883 -0.150
C 1.664 -3.819 -0.463
O -1.778 0.456 -0.273
Br 2.239 1.406 -3.534

SMILES: O=CC[C@@H](Br)OC(F)(F)F


11
C3H5ClOS
C 3.201 -0.470 0.120
S 1.292 1.707 -1.669
C -2.751 -0.999 -0.068
H 2.392 -2.357 0.112
C -1.574 1.572 0.177
H -2.825 3.020 -0.568
Cl -4.566 -1.358 -2.874
H -1.161 1.919 2.164
O -2.482 -2.705 1.361
H 3.434 0.189 2.053
H 5.036 -0.517 -0.807

SMILES: CSCC(=O)Cl